## Reaction enthalpies from bond strengths, computed (gas phase, 298.15 K, bond dissociation enthalpies in kJ/mol, machine-learned potential, ±2 kJ/mol)

C#CCOC(=O)c1ccccc1 + hydrogen fluoride, F -> O=C(OCF)c1ccccc1 + acetylene, C#C: ΔH 39.6 kJ/mol
  broken: C-C in C#CCOC(=O)c1ccccc1 506.0, F-H in hydrogen fluoride, F 570.3
  formed: C-F in O=C(OCF)c1ccccc1 479.5, C-H in acetylene, C#C 557.2